## Computed enthalpies of isomers (isolated molecules, 298.15 K)

### C8H10N4 (±0.9 kJ/mol)

isomer: enthalpy above the lowest of these (kJ/mol)
c1nnc2c(n1)[C@H]1NCC[C@H]1C2: 0.0
c1nnc2c(n1)[C@H]1NCC[C@@H]1C2: 53.8

### C8H12N2O2 (±0.9 kJ/mol)

N#CC[C@@H]1CC[C@@H]([N+](=O)[O-])CC1: 0.0
N#CC[C@@H]1CC[C@H]([N+](=O)[O-])CC1: 6.1

### C8H10N2O3 (±1 kJ/mol)

NC/C=N/OC(=O)Cc1ccco1: 0.0
NC/C=N\OC(=O)Cc1ccco1: 4.4

### C7H14N2O2 (±0.9 kJ/mol)

N[C@]1(NO)CCC[C@@H](C=O)C1: 0.0
N[C@]1(NO)CCC[C@H](C=O)C1: 1.4

### C7H6N2O2S (±2 kJ/mol)

N#CN[C@H](C(=O)O)c1cccs1: 0.0
C#Cc1nccc(S(C)(=O)=O)n1: 209.7

### C7H13N (±0.8 kJ/mol)

C/C(=C\C1CC1)CN: 0.0
C/C(=C/C1CC1)CN: 2.2

### C5H9NO2 (±0.8 kJ/mol)

CC(=O)C[C@H]1C[N@]1O: 0.0
CC(=O)C[C@H]1C[N@@]1O: 1.4

### C10H18O (±0.9 kJ/mol)

OCC[C@]12CCCC[C@H]1CC2: 0.0
OCC[C@]12CCCC[C@@H]1CC2: 38.6